**Deprotonation enthalpies of N#CC(O)(CCCO)[N+](=O)[O-], calculated (isolated molecules, 298.15 K, ±2 kJ/mol)**

ion formed: atom; deprotonation enthalpy (kJ/mol)
N#CC([O-])(CCCO)[N+](=O)[O-]: O; 1337.1